Bonds broken and formed (computed, isolated molecules, 298.15 K, bond dissociation enthalpies in kJ/mol, from a machine-learned potential, ±2 kJ/mol)

O=c1cc([SiH3])cc[nH]1 + chloromethane, CCl -> C[SiH3] + O=c1cc(Cl)cc[nH]1: ΔH -19 kJ/mol
  broken: Si-C in O=c1cc([SiH3])cc[nH]1 401, C-Cl in chloromethane, CCl 350
  formed: Si-C in C[SiH3] 372, C-Cl in O=c1cc(Cl)cc[nH]1 398

C#Cc1ccc2cc(C(=O)OC)oc2c1 + hydrogen peroxide, OO -> C#Cc1ccc2cc(O)oc2c1 + COC(=O)O: ΔH -287 kJ/mol
  broken: C-C in C#Cc1ccc2cc(C(=O)OC)oc2c1 472, O-O in hydrogen peroxide, OO 210
  formed: C-O in C#Cc1ccc2cc(O)oc2c1 501, C-O in COC(=O)O 468

OCC1CCCC1C(F)(F)F + water, O -> OCC1CCCC1O + fluoroform, FC(F)F: ΔH 69 kJ/mol
  broken: C-C in OCC1CCCC1C(F)(F)F 415, O-H in water, O 496
  formed: C-O in OCC1CCCC1O 396, C-H in fluoroform, FC(F)F 446

CC(=O)N=CP(C)C + hydrogen bromide, Br -> CC(=O)Br + CP(C)C=N: ΔH 21 kJ/mol
  broken: C-N in CC(=O)N=CP(C)C 304, Br-H in hydrogen bromide, Br 365
  formed: C-Br in CC(=O)Br 290, N-H in CP(C)C=N 358

CC(C)(C)c1cocc1CO + ammonia, N -> CC(C)(C)c1cocc1N + methanol, CO: ΔH 43 kJ/mol
  broken: C-C in CC(C)(C)c1cocc1CO 438, N-H in ammonia, N 449
  formed: C-N in CC(C)(C)c1cocc1N 442, C-H in methanol, CO 402